## Conformers of CCc1cccc(/C=C\COC)c1 (calculated, isolated molecules, atoms numbered as in the SMILES, hydrogens last, ±0.1 kcal/mol)

conformer	shape	energy above the lowest (kcal/mol)
1	C1-C2-C3-C4 -88°; C6-C7-C8-C9 -145°; C8-C9-C10-O11 -96°; C9-C10-O11-C12 -178°	0.00
2	C1-C2-C3-C4 -81°; C6-C7-C8-C9 -144°; C8-C9-C10-O11 -95°; C9-C10-O11-C12 -180°	0.03
3	C1-C2-C3-C4 -87°; C6-C7-C8-C9 38°; C8-C9-C10-O11 -96°; C9-C10-O11-C12 -179°	0.21
4	C1-C2-C3-C4 -83°; C6-C7-C8-C9 -35°; C8-C9-C10-O11 93°; C9-C10-O11-C12 178°	0.29
5	C1-C2-C3-C4 102°; C6-C7-C8-C9 -142°; C8-C9-C10-O11 140°; C9-C10-O11-C12 -72°	0.31